A distorted molecule, calculated positions (bohr) and forces (hartree/bohr, ±0.00018). Atoms in the order of the SMILES, hydrogens last

# CC#C/C=C\C(=O)CCCl

Energy above the relaxed shape: 0.1725 hartree

19
positions, forces
C 1.730 -5.819 -1.309 -0.1498 -0.0091 -0.1849
C -0.186 -3.651 -1.778 0.1959 -0.2043 0.0350
C -1.596 -2.097 -1.956 -0.1802 0.2002 -0.0106
C -3.479 -0.081 -1.963 0.0167 0.0537 -0.0211
C -3.176 2.551 -1.280 -0.0868 -0.0762 -0.0385
C -1.462 3.640 0.535 0.0865 -0.4126 -0.1717
O -1.855 5.388 1.361 -0.0689 0.4038 0.1955
C 0.695 1.756 1.289 -0.0029 0.0495 -0.0376
C 2.292 3.156 2.960 0.0204 0.0769 0.0423
Cl 4.803 1.357 3.899 0.0372 -0.0206 0.0105
H 3.135 -5.375 -0.330 0.1177 0.0333 0.0870
H 2.273 -6.436 -3.522 -0.0025 0.0180 0.0611
H 0.508 -7.340 -0.860 0.0011 -0.0187 0.0214
H -5.139 -0.454 -3.209 0.0120 0.0013 0.0184
H -5.074 3.672 -1.457 0.0405 -0.0178 -0.0036
H 1.759 1.156 -0.334 0.0058 0.0077 -0.0165
H 0.251 0.005 1.964 -0.0304 -0.0413 0.0282
H 3.010 5.048 2.168 -0.0079 -0.0322 0.0031
H 1.443 3.838 4.776 -0.0045 -0.0116 -0.0182